**Deprotonation enthalpy by substituent (computed, isolated molecules, 298.15 K, machine-learned potential, ±1.9 kJ/mol)**

substituent: molecule | product | deprotonation enthalpy (kJ/mol)
nitro: CC(C)CSC[N+](=O)[O-] | CC(C)CS[CH-][N+](=O)[O-] | 1444
formyl: CC(C)CSCC=O | CC(C)CS[CH-]C=O | 1470
methylsulfonyl: CC(C)CSCS(C)(=O)=O | CC(C)CS[CH-]S(C)(=O)=O | 1477
carboxy: CC(C)CSCC(=O)O | CC(C)CS[CH-]C(=O)O | 1481
cyano: CC(C)CSCC#N | CC(C)CS[CH-]C#N | 1489
acetyl: CC(=O)CSCC(C)C | CC(=O)[CH-]SCC(C)C | 1492
methoxycarbonyl: COC(=O)CSCC(C)C | COC(=O)[CH-]SCC(C)C | 1499
carbamoyl: CC(C)CSCC(N)=O | CC(C)CS[CH-]C(N)=O | 1511